Distorted molecules, calculated positions (Å) and forces (kJ/mol/Å, ±0.9). Atoms in the order of the SMILES, hydrogens last

## OC[C@H]1CC[C@@H](CCl)CC1

Energy above the relaxed shape: 456.3 kJ/mol

25
positions, forces
O 2.316 2.589 0.238 -1315.4 -343.1 225.9
C 2.190 1.215 0.125 317.6 -39.5 624.8
C 0.919 0.652 0.604 -275.9 6.2 -103.6
C -0.367 1.243 -0.396 569.9 -376.3 233.5
C -1.495 0.608 0.102 -613.7 -14.8 -82.9
C -1.640 -0.845 -0.002 171.4 -523.9 271.0
C -1.528 -1.617 -1.349 132.1 698.5 -51.7
Cl -2.945 -1.121 -2.274 -88.8 10.4 -83.8
C -0.358 -1.440 0.966 -560.8 -207.7 -19.6
C 0.860 -0.930 0.501 638.1 255.9 43.6
H 3.056 2.889 0.117 1205.7 428.9 -205.2
H 2.409 0.949 -0.800 93.4 -161.5 -413.0
H 3.110 0.734 0.918 -217.4 78.5 -220.9
H 0.654 0.965 1.637 34.5 -13.6 -54.3
H 0.011 0.932 -1.311 4.1 -53.2 -200.7
H -0.273 2.215 -0.311 -13.4 471.3 34.8
H -1.918 0.971 1.024 81.1 -10.8 102.7
H -2.370 0.910 -0.465 -39.3 65.0 -85.0
H -2.602 -1.315 0.439 133.3 133.8 -27.7
H -0.663 -1.140 -1.932 -93.4 -129.2 68.9
H -1.559 -2.608 -1.355 32.6 -386.0 57.3
H -0.679 -1.197 2.035 84.8 -19.1 -131.0
H -0.364 -2.550 0.827 -17.1 65.7 46.0
H 1.249 -1.200 -0.544 -100.2 0.3 128.5
H 1.748 -1.306 1.235 -163.1 64.3 -157.6

Bond to hydrogen, length, relaxed length, force on H away from its neighbour:
O1–H11 0.808 0.957 1294.8
C2–H12 0.987 1.096 451.3
C2–H13 1.306 1.095 -316.1
C3–H14 1.111 1.096 -62.5
C4–H15 1.038 1.095 194.4
C4–H16 0.980 1.090 469.1
C5–H17 1.077 1.094 52.4
C5–H18 1.086 1.089 94.2
C6–H19 1.158 1.093 -175.6
C7–H20 1.147 1.085 -159.2
C7–H21 0.992 1.088 384.4
C9–H22 1.142 1.093 -150.5
C9–H23 1.119 1.091 -70.8
C10–H24 1.147 1.094 -151.1
C10–H25 1.212 1.091 -234.9

## COC(CCO)(OC)c1cccs1

Energy above the relaxed shape: 99.4 kJ/mol

27
positions, forces
C 0.843 -1.667 1.857 1.4 0.2 4.0
O -0.297 -0.864 1.579 4.5 3.3 -2.3
C -0.326 -0.315 0.286 68.3 81.0 8.4
C -1.604 0.521 0.237 -2.3 5.0 2.8
C -1.817 1.256 -1.077 1.1 2.1 2.2
O -2.041 0.392 -2.178 3.1 -4.2 -1.8
O -0.300 -1.329 -0.705 -26.4 124.5 105.6
C -1.390 -2.145 -0.467 252.0 -544.3 -487.2
C 0.893 0.530 0.015 -0.7 6.6 8.2
C 1.339 1.581 0.768 4.2 1.8 -1.6
C 2.504 2.187 0.226 0.2 -1.2 -0.2
C 2.911 1.580 -0.930 -0.1 1.3 0.9
S 1.892 0.275 -1.355 -0.1 0.0 -0.6
H 0.948 -2.471 1.129 -0.5 -1.1 -0.6
H 1.755 -1.069 1.861 -1.6 -0.4 -0.8
H 0.678 -2.087 2.845 0.4 0.8 -2.4
H -1.538 1.250 1.047 1.2 -2.4 -2.0
H -2.454 -0.126 0.453 1.0 5.3 1.3
H -0.969 1.919 -1.273 -0.2 0.1 -0.3
H -2.709 1.874 -0.997 -0.4 0.4 0.5
H -1.269 -0.178 -2.246 -2.6 2.5 -4.1
H -1.029 -3.129 -1.242 -119.2 216.4 193.8
H -1.420 -2.664 0.429 -21.6 -12.6 199.9
H -2.286 -1.912 -0.935 -162.1 114.1 -23.8
H 0.855 1.898 1.679 -0.5 -0.1 0.4
H 3.014 3.026 0.670 0.8 1.2 0.2
H 3.756 1.830 -1.548 0.2 -0.3 -0.1

Bond to hydrogen, length, relaxed length, force on H away from its neighbour:
C1–H14 1.090 1.090 1.2
C1–H15 1.091 1.091 -1.6
C1–H16 1.086 1.086 -2.6
C4–H17 1.092 1.092 -3.0
C4–H18 1.090 1.090 -3.7
C5–H19 1.094 1.094 0.0
C5–H20 1.088 1.088 0.6
O6–H21 0.962 0.962 -3.3
C8–H22 1.304 1.086 -311.6
C8–H23 1.036 1.088 179.8
C8–H24 1.037 1.089 176.4
C10–H25 1.079 1.079 0.5
C11–H26 1.078 1.078 1.4
C12–H27 1.076 1.076 0.1

## C1C[C@@H]2C[C@@H]2C1

Energy above the relaxed shape: 105.2 kJ/mol

16
positions, forces
C 1.193 0.386 0.619 25.2 -266.6 65.1
C -0.204 0.260 1.326 156.1 -271.2 204.7
C -1.169 -0.159 0.275 -85.2 51.7 26.1
C -0.788 -1.193 -0.676 258.0 -643.2 79.3
C -0.470 0.115 -1.063 -123.5 367.2 -176.3
C 0.910 0.782 -0.808 -113.3 -299.5 -84.8
H 1.684 -0.664 0.659 -77.3 156.3 -23.7
H 1.894 1.004 1.135 25.2 64.7 34.6
H -0.141 -0.524 2.242 -1.4 146.9 -195.6
H -0.475 1.153 1.815 -48.1 126.0 22.8
H -2.249 -0.103 0.467 58.0 55.7 -25.8
H 0.111 -1.928 -0.398 -164.1 163.1 -35.8
H -1.508 -1.872 -1.172 7.2 110.7 19.0
H -1.124 0.542 -1.855 79.8 -16.0 43.7
H 0.737 1.799 -0.895 5.2 197.1 -32.3
H 1.591 0.384 -1.595 -1.9 57.0 79.0

Bond to hydrogen, length, relaxed length, force on H away from its neighbour:
C1–H7 1.160 1.090 -175.0
C1–H8 1.068 1.088 70.7
C2–H9 1.207 1.090 -243.9
C2–H10 1.054 1.091 129.8
C3–H11 1.098 1.081 -58.7
C4–H12 1.194 1.081 -232.3
C4–H13 1.107 1.080 -81.1
C5–H14 1.112 1.080 -84.2
C6–H15 1.035 1.092 195.5
C6–H16 1.114 1.091 -77.3

## CS(=O)(=O)[C@@H](CN)C(=O)O

Energy above the relaxed shape: 141.4 kJ/mol

19
positions, forces
C 0.792 -2.386 0.763 -94.5 44.0 -246.6
S -0.332 -1.378 -0.192 -222.4 278.9 332.5
O -1.563 -1.092 0.650 310.6 -79.5 -182.1
O -0.549 -1.770 -1.530 1.4 -137.9 -130.4
C 0.598 0.154 -0.356 -178.7 201.3 40.9
C -0.370 1.169 -1.174 402.4 328.4 270.5
N -1.409 1.724 -0.351 -255.7 160.8 -32.7
C 1.017 0.734 1.050 144.6 -212.0 -320.3
O 2.057 0.398 1.500 240.4 -155.6 84.9
O 0.338 1.603 1.607 -318.7 323.6 148.3
H 1.695 -2.402 0.167 14.2 -60.7 8.8
H 0.935 -1.946 1.686 25.2 94.4 169.7
H 0.183 -3.246 0.831 8.9 -150.8 13.9
H 1.503 -0.001 -0.936 -5.4 -26.8 7.2
H -0.672 0.745 -2.016 -131.0 -199.9 -347.9
H 0.298 2.123 -1.496 -112.9 -223.5 69.1
H -2.145 1.044 -0.172 36.7 -28.6 21.8
H -1.981 2.508 -0.837 176.9 -151.4 84.2
H -0.419 1.871 1.021 -42.3 -4.6 8.0

Bond to hydrogen, length, relaxed length, force on H away from its neighbour:
C1–H11 1.082 1.085 7.9
C1–H12 1.032 1.085 195.4
C1–H13 1.056 1.088 118.6
C5–H14 1.086 1.089 -4.5
C6–H15 0.990 1.092 421.5
C6–H16 1.208 1.089 -257.3
N7–H17 1.018 1.013 -3.6
N7–H18 1.085 1.010 -240.3
O10–H19 0.994 0.999 26.3

## C=CC[C@@H]1CCC=C[C@@H]1O

Energy above the relaxed shape: 221.9 kJ/mol

24
positions, forces
C 2.431 -2.275 0.647 176.3 2.7 143.3
C 1.663 -1.805 -0.344 465.8 599.0 601.8
C 1.515 -0.329 -0.630 4.2 20.1 291.7
C 0.088 0.113 -0.638 -293.3 -323.3 115.5
C -0.145 1.533 -0.757 -79.6 332.2 46.2
C -1.635 1.966 -0.884 7.5 -193.9 -54.3
C -2.470 1.240 0.126 204.3 -243.8 209.3
C -2.085 0.203 0.968 407.1 273.4 -653.2
C -0.675 -0.420 0.601 -75.8 14.6 411.7
O 0.042 -0.098 1.929 -97.8 19.3 -176.7
H 2.670 -3.353 0.864 -69.3 108.3 -57.2
H 3.067 -1.594 1.327 -130.3 -79.7 -111.7
H 1.286 -2.401 -0.930 -408.3 -586.0 -579.8
H 2.065 0.334 0.116 -46.4 -105.8 -68.4
H 1.896 -0.095 -1.553 114.8 42.0 -231.8
H -0.482 -0.493 -1.414 68.2 94.0 9.8
H 0.185 2.131 0.136 36.3 -88.5 -61.6
H 0.404 1.859 -1.618 31.9 70.2 -47.2
H -1.998 1.619 -1.860 -0.3 24.3 -15.7
H -1.823 3.036 -0.847 32.2 1.9 16.4
H -3.447 1.473 0.274 -266.9 145.2 16.0
H -2.632 -0.152 1.725 -186.8 -142.6 238.6
H -0.800 -1.532 0.642 26.7 79.1 -49.4
H 0.774 -0.692 1.974 79.5 -62.7 6.8

Bond to hydrogen, length, relaxed length, force on H away from its neighbour:
C1–H11 1.125 1.080 -129.5
C1–H12 1.154 1.084 -184.7
C2–H13 0.917 1.085 919.3
C3–H14 1.140 1.091 -128.7
C3–H15 1.026 1.094 260.8
C4–H16 1.138 1.097 -90.9
C5–H17 1.124 1.093 -85.3
C5–H18 1.072 1.092 75.6
C6–H19 1.098 1.095 6.4
C6–H20 1.087 1.092 -3.1
C7–H21 1.015 1.084 292.5
C8–H22 0.999 1.082 333.7
C9–H23 1.120 1.096 -83.3
O10–H24 0.944 0.961 101.4

## O=C(O)C[C@@H]1OCOO1

Energy above the relaxed shape: 56.3 kJ/mol

15
positions, forces
O 0.960 -1.739 -1.803 16.7 109.6 -82.2
C 0.747 -1.804 -0.626 -3.2 -30.6 -93.1
O 0.704 -3.017 -0.087 -68.3 96.8 328.6
C 0.537 -0.631 0.317 256.3 -175.3 -32.9
C 0.199 0.609 -0.378 -31.3 185.5 -53.4
O 0.298 1.737 0.484 -82.0 -38.0 70.0
C -1.111 2.111 0.768 228.2 130.5 -345.6
O -1.832 1.007 0.402 -75.7 -83.5 53.4
O -1.150 0.574 -0.807 -44.7 50.5 -0.3
H 0.911 -3.661 -0.723 40.3 -101.6 -158.4
H 1.488 -0.554 0.874 -25.9 23.2 -28.4
H -0.159 -0.911 1.036 -147.8 -21.4 116.5
H 0.744 0.866 -1.291 19.6 -61.6 19.9
H -1.207 2.370 1.802 -35.7 -1.2 36.3
H -1.232 2.946 -0.025 -46.8 -82.8 169.7

Bond to hydrogen, length, relaxed length, force on H away from its neighbour:
O3–H10 0.928 0.967 188.0
C4–H11 1.105 1.091 -35.0
C4–H12 1.039 1.087 185.4
C5–H13 1.094 1.087 -21.3
C7–H14 1.070 1.087 38.0
C7–H15 1.158 1.092 -171.0